Calculated positions (Å) and forces (eV/Å, ±0.009), distorted molecules. Atoms in the order of the SMILES, hydrogens last

## C[C@@H]1CC[C@H](c2ccc(C#N)cc2)C1

Energy above the relaxed shape: 9.238 eV

| atom | x (Å) | y (Å) | z (Å) | Fx (eV/Å) | Fy (eV/Å) | Fz (eV/Å) |
| --- | --- | --- | --- | --- | --- | --- |
| C1 | -2.228 | 0.770 | 3.231 | 1.420 | 4.291 | -1.785 |
| C2 | -0.839 | 0.927 | 2.364 | -0.347 | -8.714 | 5.789 |
| C3 | -0.543 | 2.089 | 1.732 | 5.021 | 6.452 | -1.417 |
| C4 | 0.653 | 1.702 | 0.479 | -3.087 | 1.025 | 2.698 |
| C5 | 0.679 | 0.189 | 0.625 | -2.365 | -0.684 | -1.955 |
| C6 | 0.869 | -0.523 | -0.716 | -9.495 | 7.056 | 1.379 |
| C7 | 1.800 | -1.278 | -0.955 | 7.686 | -7.113 | -3.876 |
| C8 | 1.898 | -2.004 | -2.292 | 6.667 | -1.875 | 8.700 |
| C9 | 1.123 | -1.906 | -3.281 | -6.098 | 10.124 | 14.364 |
| C10 | 1.171 | -2.299 | -4.370 | 2.233 | -13.578 | -25.575 |
| N11 | 1.285 | -3.024 | -5.412 | -0.818 | 5.058 | 6.272 |
| C12 | 0.046 | -0.983 | -2.996 | -3.969 | 3.540 | 2.443 |
| C13 | -0.212 | -0.273 | -1.749 | 10.551 | -7.979 | -3.531 |
| C14 | -0.700 | -0.271 | 1.344 | 1.115 | 4.577 | -1.600 |
| H15 | -2.927 | 1.191 | 2.483 | -0.639 | -1.369 | 0.120 |
| H16 | -2.169 | 1.841 | 3.751 | -0.228 | -2.781 | 0.633 |
| H17 | -2.495 | -0.210 | 3.731 | 0.531 | 1.668 | -0.511 |
| H18 | -0.061 | 0.583 | 3.110 | -0.352 | 0.793 | -0.382 |
| H19 | -1.378 | 2.304 | 1.218 | -2.971 | 1.681 | -2.213 |
| H20 | -0.224 | 3.213 | 2.391 | -0.886 | -3.702 | -1.757 |
| H21 | 0.145 | 2.050 | -0.456 | 1.113 | -0.083 | 0.760 |
| H22 | 1.523 | 2.251 | 0.868 | -0.072 | -0.387 | -1.043 |
| H23 | 1.471 | -0.078 | 1.209 | 2.084 | -0.774 | 1.844 |
| H24 | 2.593 | -1.442 | -0.197 | -0.476 | -0.218 | -0.832 |
| H25 | 2.691 | -2.791 | -2.242 | -0.442 | 0.914 | -0.563 |
| H26 | -0.760 | -0.775 | -3.720 | 0.782 | -0.516 | -0.105 |
| H27 | -0.927 | 0.245 | -1.463 | -6.796 | 4.711 | 1.572 |
| H28 | -0.710 | -1.217 | 1.797 | -0.077 | -1.238 | 0.293 |
| H29 | -1.469 | -0.062 | 0.581 | -0.083 | -0.877 | 0.280 |

## FC(F)(F)/N=C/C=C/C1CC1

Energy above the relaxed shape: 1.040 eV

| atom | x (Å) | y (Å) | z (Å) | Fx (eV/Å) | Fy (eV/Å) | Fz (eV/Å) |
| --- | --- | --- | --- | --- | --- | --- |
| F1 | -1.797 | -3.928 | 1.691 | 0.242 | 0.438 | 0.538 |
| C2 | -1.051 | -3.665 | 0.640 | -0.398 | -1.547 | -2.283 |
| F3 | -1.532 | -4.478 | -0.357 | 0.077 | 0.448 | 0.402 |
| F4 | 0.188 | -4.123 | 0.832 | 0.261 | 0.280 | 0.710 |
| N5 | -1.174 | -2.352 | 0.181 | -1.519 | 0.250 | 0.583 |
| C6 | -0.171 | -1.596 | 0.132 | 3.551 | -2.677 | 1.033 |
| C7 | -0.152 | -0.262 | -0.248 | -2.622 | 0.017 | -0.570 |
| C8 | 0.933 | 0.435 | -0.310 | 1.546 | 4.040 | -0.088 |
| C9 | 1.005 | 1.982 | -0.560 | 1.183 | -3.131 | -0.357 |
| C10 | 0.547 | 2.892 | 0.509 | -0.609 | 0.445 | -2.905 |
| C11 | -0.144 | 2.829 | -0.894 | -3.291 | -3.856 | 2.752 |
| H12 | 0.870 | -1.997 | 0.380 | -1.190 | 0.238 | -0.099 |
| H13 | -1.118 | 0.085 | -0.473 | -0.989 | 0.972 | -0.422 |
| H14 | 1.837 | -0.031 | -0.001 | 0.832 | -0.207 | 0.014 |
| H15 | 1.934 | 2.248 | -1.034 | 0.209 | 0.064 | -0.075 |
| H16 | 0.043 | 2.459 | 1.296 | -0.967 | -0.504 | 1.578 |
| H17 | 1.088 | 3.778 | 0.601 | 0.831 | 1.084 | 0.782 |
| H18 | -0.028 | 3.537 | -1.601 | 0.482 | 2.424 | -1.823 |
| H19 | -1.200 | 2.296 | -0.947 | 2.369 | 1.223 | 0.232 |

## C=CC(=O)CS

Energy above the relaxed shape: 0.077 eV

| atom | x (Å) | y (Å) | z (Å) | Fx (eV/Å) | Fy (eV/Å) | Fz (eV/Å) |
| --- | --- | --- | --- | --- | --- | --- |
| C1 | -0.221 | 0.690 | 2.131 | 0.707 | -0.364 | -0.706 |
| C2 | -0.541 | 0.188 | 0.919 | 1.086 | 0.361 | 0.489 |
| C3 | 0.549 | -0.256 | -0.025 | -1.101 | -0.147 | 0.543 |
| O4 | 1.710 | -0.144 | 0.275 | 0.656 | 0.014 | -0.260 |
| C5 | 0.099 | -0.898 | -1.333 | 0.368 | 0.402 | 0.477 |
| S6 | -0.676 | 0.357 | -2.375 | 0.420 | 0.387 | -0.201 |
| H7 | 0.841 | 0.785 | 2.426 | -0.791 | -0.100 | -0.274 |
| H8 | -0.971 | 0.997 | 2.832 | -0.218 | 0.078 | 0.133 |
| H9 | -1.549 | 0.102 | 0.585 | -0.596 | -0.057 | -0.093 |
| H10 | 0.982 | -1.344 | -1.801 | -0.459 | -0.131 | -0.019 |
| H11 | -0.719 | -1.590 | -1.132 | 0.296 | -0.267 | -0.069 |
| H12 | 0.420 | 1.149 | -2.451 | -0.367 | -0.175 | -0.022 |

## CC(=O)C[C@@H](F)S

Energy above the relaxed shape: 1.058 eV

| atom | x (Å) | y (Å) | z (Å) | Fx (eV/Å) | Fy (eV/Å) | Fz (eV/Å) |
| --- | --- | --- | --- | --- | --- | --- |
| C1 | 1.459 | 0.225 | -1.629 | 4.148 | -5.435 | 2.234 |
| C2 | 0.708 | -0.604 | -0.550 | 2.307 | 0.348 | 1.059 |
| O3 | 1.176 | -1.648 | -0.101 | -1.094 | 1.167 | -0.755 |
| C4 | -0.511 | 0.082 | 0.042 | -0.297 | -1.261 | -1.854 |
| C5 | -0.795 | -0.318 | 1.446 | -0.630 | 1.235 | -0.356 |
| F6 | 0.178 | 0.278 | 2.216 | 0.377 | -0.407 | 0.262 |
| S7 | -2.402 | 0.268 | 2.021 | -0.414 | -3.703 | 1.454 |
| H8 | 1.958 | 1.069 | -1.223 | 0.056 | 0.868 | 0.348 |
| H9 | 0.854 | 0.374 | -2.395 | -2.598 | 1.307 | -3.457 |
| H10 | 2.346 | -0.565 | -2.028 | -2.306 | 2.255 | 1.016 |
| H11 | -0.441 | 1.140 | -0.064 | 0.182 | 0.851 | -0.012 |
| H12 | -1.271 | -0.247 | -0.701 | -0.183 | 0.242 | 0.795 |
| H13 | -0.759 | -1.384 | 1.486 | 0.081 | -0.717 | 0.687 |
| H14 | -2.331 | 1.408 | 1.551 | 0.372 | 3.248 | -1.422 |

## C=CN(C)CCc1ccccc1

Energy above the relaxed shape: 0.359 eV

| atom | x (Å) | y (Å) | z (Å) | Fx (eV/Å) | Fy (eV/Å) | Fz (eV/Å) |
| --- | --- | --- | --- | --- | --- | --- |
| C1 | -0.087 | -2.747 | -1.847 | -0.024 | -0.017 | -0.033 |
| C2 | 0.613 | -2.436 | -0.744 | 0.012 | 0.046 | -0.010 |
| N3 | 1.306 | -1.273 | -0.508 | -0.067 | -0.161 | -0.016 |
| C4 | 1.236 | -0.229 | -1.503 | -0.002 | 0.004 | 0.013 |
| C5 | 1.572 | -0.923 | 0.872 | -3.831 | -4.586 | 0.005 |
| C6 | 0.333 | -0.559 | 1.703 | -0.098 | -0.093 | 0.001 |
| C7 | -0.427 | 0.609 | 1.139 | 0.030 | 0.008 | 0.009 |
| C8 | -1.594 | 0.413 | 0.402 | -0.008 | -0.007 | -0.004 |
| C9 | -2.262 | 1.489 | -0.171 | 0.017 | 0.013 | 0.004 |
| C10 | -1.770 | 2.780 | -0.014 | -0.031 | 0.011 | -0.024 |
| C11 | -0.610 | 2.989 | 0.725 | 0.001 | -0.012 | 0.000 |
| C12 | 0.053 | 1.910 | 1.297 | 0.004 | -0.024 | 0.006 |
| H13 | -0.529 | -3.727 | -1.932 | 0.004 | 0.013 | 0.001 |
| H14 | -0.213 | -2.059 | -2.669 | 0.002 | -0.006 | 0.006 |
| H15 | 0.694 | -3.158 | 0.061 | 0.002 | -0.001 | 0.006 |
| H16 | 0.220 | 0.150 | -1.652 | 0.008 | 0.000 | -0.001 |
| H17 | 1.870 | 0.599 | -1.195 | 0.003 | 0.010 | -0.005 |
| H18 | 1.602 | -0.615 | -2.456 | 0.004 | 0.007 | 0.010 |
| H19 | 2.072 | -1.769 | 1.349 | -0.061 | -0.061 | -0.003 |
| H20 | 2.190 | -0.188 | 0.875 | 4.026 | 4.826 | -0.001 |
| H21 | -0.323 | -1.429 | 1.754 | -0.002 | 0.016 | 0.018 |
| H22 | 0.660 | -0.338 | 2.722 | 0.004 | 0.003 | 0.006 |
| H23 | -1.969 | -0.593 | 0.262 | 0.000 | 0.001 | 0.002 |
| H24 | -3.164 | 1.320 | -0.743 | -0.005 | 0.000 | -0.001 |
| H25 | -2.288 | 3.618 | -0.460 | 0.009 | -0.014 | 0.011 |
| H26 | -0.224 | 3.989 | 0.858 | 0.003 | 0.018 | 0.001 |
| H27 | 0.954 | 2.077 | 1.875 | 0.001 | 0.007 | -0.001 |

## C=CCC(C)(C)C

Energy above the relaxed shape: 0.357 eV

| atom | x (Å) | y (Å) | z (Å) | Fx (eV/Å) | Fy (eV/Å) | Fz (eV/Å) |
| --- | --- | --- | --- | --- | --- | --- |
| C1 | -0.002 | -2.602 | 1.112 | -2.580 | -5.796 | 0.051 |
| C2 | -0.612 | -1.480 | 1.030 | -0.617 | 3.230 | -0.166 |
| C3 | 0.166 | -0.201 | 1.035 | -0.172 | 0.410 | -0.001 |
| C4 | 0.081 | 0.622 | -0.264 | 0.029 | 0.023 | 0.038 |
| C5 | -1.365 | 1.011 | -0.563 | 0.007 | 0.007 | 0.005 |
| C6 | 0.910 | 1.889 | -0.074 | -0.012 | 0.022 | -0.025 |
| C7 | 0.648 | -0.181 | -1.431 | 0.009 | 0.009 | -0.007 |
| H8 | 1.010 | -2.814 | 1.188 | 1.780 | 0.221 | 0.109 |
| H9 | -0.666 | -3.588 | 1.107 | 1.477 | 2.050 | 0.016 |
| H10 | -1.691 | -1.402 | 0.960 | 0.078 | -0.178 | 0.010 |
| H11 | 1.216 | -0.425 | 1.238 | -0.014 | -0.004 | -0.005 |
| H12 | -0.191 | 0.431 | 1.856 | 0.023 | 0.037 | -0.013 |
| H13 | -1.983 | 0.135 | -0.758 | -0.011 | -0.009 | -0.006 |
| H14 | -1.409 | 1.651 | -1.445 | -0.004 | -0.002 | 0.006 |
| H15 | -1.803 | 1.559 | 0.274 | 0.004 | -0.003 | -0.007 |
| H16 | 0.523 | 2.488 | 0.753 | 0.004 | -0.008 | -0.004 |
| H17 | 0.888 | 2.504 | -0.975 | 0.004 | 0.003 | 0.002 |
| H18 | 1.951 | 1.644 | 0.142 | 0.005 | -0.003 | 0.007 |
| H19 | 1.685 | -0.464 | -1.239 | 0.007 | 0.003 | 0.005 |
| H20 | 0.623 | 0.408 | -2.348 | -0.002 | 0.007 | -0.007 |
| H21 | 0.078 | -1.094 | -1.596 | -0.015 | -0.022 | -0.006 |

## C[Si](C)(C)O/C=C\C(=O)O

Energy above the relaxed shape: 0.289 eV

| atom | x (Å) | y (Å) | z (Å) | Fx (eV/Å) | Fy (eV/Å) | Fz (eV/Å) |
| --- | --- | --- | --- | --- | --- | --- |
| C1 | 1.959 | -1.532 | 0.168 | 0.018 | 0.033 | -0.008 |
| Si2 | 0.213 | -1.074 | -0.229 | -0.047 | -0.055 | -0.022 |
| C3 | -1.019 | -1.998 | 0.806 | 0.004 | 0.016 | -0.010 |
| C4 | -0.174 | -1.234 | -2.036 | -0.004 | 0.009 | -0.007 |
| O5 | 0.126 | 0.559 | 0.183 | -0.112 | 0.473 | 0.098 |
| C6 | -0.991 | 1.316 | 0.058 | -0.948 | 1.718 | 0.194 |
| C7 | -1.118 | 2.651 | 0.387 | 5.689 | -4.086 | 0.575 |
| C8 | 0.061 | 3.426 | 0.951 | -1.130 | 0.158 | -0.310 |
| O9 | -0.082 | 4.588 | 1.224 | 0.205 | 0.168 | 0.114 |
| O10 | 1.246 | 2.813 | 1.135 | -0.330 | -0.122 | -0.127 |
| H11 | 2.142 | -2.583 | -0.055 | -0.007 | -0.008 | -0.001 |
| H12 | 2.661 | -0.939 | -0.419 | -0.007 | -0.006 | 0.010 |
| H13 | 2.176 | -1.369 | 1.223 | 0.002 | -0.003 | 0.002 |
| H14 | -2.040 | -1.664 | 0.616 | -0.004 | 0.007 | -0.005 |
| H15 | -0.978 | -3.065 | 0.584 | 0.007 | -0.008 | 0.002 |
| H16 | -0.815 | -1.866 | 1.868 | 0.005 | -0.003 | 0.011 |
| H17 | -0.111 | -2.278 | -2.350 | 0.003 | 0.007 | 0.006 |
| H18 | 0.529 | -0.659 | -2.640 | -0.005 | -0.006 | 0.004 |
| H19 | -1.181 | -0.884 | -2.267 | 0.011 | -0.005 | 0.005 |
| H20 | -1.866 | 0.816 | -0.341 | 0.017 | -0.174 | -0.044 |
| H21 | -1.976 | 3.133 | 0.263 | -3.367 | 1.880 | -0.490 |
| H22 | 1.165 | 1.888 | 0.858 | 0.002 | 0.005 | 0.002 |

## C#CC[C@@](O)(OC)C(F)F

Energy above the relaxed shape: 0.825 eV

| atom | x (Å) | y (Å) | z (Å) | Fx (eV/Å) | Fy (eV/Å) | Fz (eV/Å) |
| --- | --- | --- | --- | --- | --- | --- |
| C1 | -0.552 | 0.577 | 3.159 | -1.794 | 0.243 | 2.321 |
| C2 | 0.196 | 0.407 | 2.266 | 2.933 | 0.042 | -3.419 |
| C3 | 1.120 | 0.250 | 1.078 | -4.637 | -4.684 | 1.511 |
| C4 | 0.238 | -0.267 | -0.101 | -2.662 | 2.043 | 0.054 |
| O5 | -0.672 | -1.295 | 0.195 | 1.259 | 0.192 | -0.514 |
| O6 | -0.515 | 0.917 | -0.541 | 2.058 | -0.263 | 2.149 |
| C7 | -1.343 | 0.820 | -1.619 | -0.790 | -2.553 | -1.602 |
| C8 | 1.040 | -0.790 | -1.217 | -0.742 | -1.388 | -2.691 |
| F9 | 1.845 | -1.756 | -0.797 | 0.857 | -1.129 | 0.723 |
| F10 | 1.801 | 0.161 | -1.714 | 1.183 | 1.606 | -0.499 |
| H11 | -1.177 | 0.698 | 4.006 | -0.104 | 0.028 | 0.022 |
| H12 | 1.701 | -0.629 | 1.270 | 0.979 | -0.072 | 0.384 |
| H13 | 1.636 | 1.064 | 0.849 | 2.134 | 3.383 | -0.993 |
| H14 | -1.029 | -1.097 | 1.046 | -0.541 | 0.181 | 0.992 |
| H15 | -2.066 | 1.610 | -1.589 | -0.131 | 0.441 | -0.066 |
| H16 | -0.788 | 0.781 | -2.568 | -0.094 | 0.577 | 0.036 |
| H17 | -1.886 | -0.165 | -1.616 | 0.081 | 0.819 | 0.177 |
| H18 | 0.480 | -1.221 | -2.108 | 0.014 | 0.533 | 1.414 |